Calculated isomers (isolated molecules, 298.15 K)

C10H16F3NO2 (±0.3 kcal/mol)

| isomer | enthalpy above the lowest of these (kcal/mol) |
| --- | --- |
| CC(=O)N[C@H]1CCCCC[C@H]1OC(F)(F)F | 0.0 |
| CC(=O)N[C@H]1CCCCC[C@@H]1OC(F)(F)F | 0.1 |

C6H10N2O4 (±0.5 kcal/mol)

| isomer | enthalpy above the lowest of these (kcal/mol) |
| --- | --- |
| CC(=O)OCC(=O)O/N=C/CN | 0.0 |
| O=C(O)[C@H]1CCC[C@H]([N+](=O)[O-])N1 | 9.6 |

C5H6BrN3 (±0.4 kcal/mol)

| isomer | enthalpy above the lowest of these (kcal/mol) |
| --- | --- |
| Nc1cc(N)nc(Br)c1 | 0.0 |
| NCc1ccnc(Br)n1 | 18.0 |
| NCc1cnc(Br)nc1 | 21.4 |
| NCc1cnc(Br)cn1 | 23.7 |
| N#CC[C@](N)(C#N)CBr | 25.9 |

C14H11F3N4O (±0.9 kcal/mol)

| isomer | enthalpy above the lowest of these (kcal/mol) |
| --- | --- |
| CN(c1cc(OC(F)(F)F)ccn1)c1cccc2nc[nH]c12 | 0.0 |
| CC(=O)c1cccc(C(F)(F)F)c1NCc1nc[nH]c1C#N | 9.8 |

C8H14N2S2 (±0.5 kcal/mol)

| isomer | enthalpy above the lowest of these (kcal/mol) |
| --- | --- |
| C1C[C@]23CCS[C@H]2SCN[C@@H]3N1 | 0.0 |
| C1CS[C@H]2C[C@]23NCN[C@@H]3SC1 | 30.3 |

C8H11NO (±0.2 kcal/mol)

| isomer | enthalpy above the lowest of these (kcal/mol) |
| --- | --- |
| O=C/N=C/C=C/C1CCC1 | 0.0 |
| O=C/N=C\C=C\C1CCC1 | 1.7 |
| O=C/N=C/C=C\C1CCC1 | 1.9 |
| O=C/N=C\C=C/C1CCC1 | 3.9 |

C7H15F3O2Si (±0.2 kcal/mol)

| isomer | enthalpy above the lowest of these (kcal/mol) |
| --- | --- |
| C[Si](C)(C)C[C@H](O)[C@@H](O)C(F)(F)F | 0.0 |
| C[Si](C)(C)C[C@H](O)[C@H](O)C(F)(F)F | 1.6 |

C13H16S (±0.2 kcal/mol)

| isomer | enthalpy above the lowest of these (kcal/mol) |
| --- | --- |
| C(=C\[C@H]1CCCCS1)/c1ccccc1 | 0.0 |
| C(=C/[C@H]1CCCCS1)/c1ccccc1 | 2.8 |